Bond lengths and angles (calculated, gas phase, atoms numbered as in the SMILES, hydrogens last):

CC(=O)OC/C=C/C(F)(F)F:

| bond | length (Å) |
| --- | --- |
| C1-C2 | 1.498 |
| C2=O3 | 1.202 |
| C2-O4 | 1.351 |
| O4-C5 | 1.426 |
| C5-C6 | 1.488 |
| C6=C7 | 1.327 |
| C7-C8 | 1.489 |
| C8-F9 | 1.336 |
| C8-F10 | 1.341 |
| C8-F11 | 1.341 |
| C1-H12 | 1.084 |
| C1-H13 | 1.088 |
| C1-H14 | 1.088 |
| C5-H15 | 1.091 |
| C5-H16 | 1.091 |
| C6-H17 | 1.082 |
| C7-H18 | 1.080 |

| angle | value (degrees) |
| --- | --- |
| C1-C2-O3 | 126.1 |
| C1-C2-O4 | 110.9 |
| O3-C2-O4 | 123.0 |
| C2-O4-C5 | 114.5 |
| O4-C5-C6 | 109.5 |
| C5-C6-C7 | 124.9 |
| C6-C7-C8 | 122.3 |
| C7-C8-F9 | 113.1 |
| C7-C8-F10 | 111.2 |
| C7-C8-F11 | 111.1 |
| F9-C8-F10 | 107.3 |
| F9-C8-F11 | 107.2 |
| F10-C8-F11 | 106.6 |

CC(=O)OC/C=C/[C@@H]1CO1:

| bond | length (Å) |
| --- | --- |
| C1-C2 | 1.499 |
| C2=O3 | 1.204 |
| C2-O4 | 1.347 |
| O4-C5 | 1.444 |
| C5-C6 | 1.492 |
| C6=C7 | 1.332 |
| C7-C8 | 1.478 |
| C8-C9 | 1.468 |
| C9-O10 | 1.429 |
| O10-C8 | 1.424 |
| C1-H11 | 1.084 |
| C1-H12 | 1.087 |
| C1-H13 | 1.088 |
| C5-H14 | 1.087 |
| C5-H15 | 1.087 |
| C6-H16 | 1.083 |
| C7-H17 | 1.084 |
| C8-H18 | 1.085 |
| C9-H19 | 1.082 |
| C9-H20 | 1.082 |

| angle | value (degrees) |
| --- | --- |
| C1-C2-O3 | 125.4 |
| C1-C2-O4 | 110.8 |
| O3-C2-O4 | 123.8 |
| C2-O4-C5 | 115.2 |
| O4-C5-C6 | 110.8 |
| C5-C6-C7 | 122.5 |
| C6-C7-C8 | 123.5 |
| C7-C8-C9 | 121.0 |
| C7-C8-O10 | 116.9 |
| C9-C8-O10 | 59.2 |
| C8-C9-O10 | 58.9 |
| C9-O10-C8 | 61.9 |

CC(=O)OC/C=C/CCO:

| bond | length (Å) |
| --- | --- |
| C1-C2 | 1.499 |
| C2=O3 | 1.207 |
| C2-O4 | 1.342 |
| O4-C5 | 1.447 |
| C5-C6 | 1.491 |
| C6=C7 | 1.332 |
| C7-C8 | 1.491 |
| C8-C9 | 1.530 |
| C9-O10 | 1.413 |
| C1-H11 | 1.084 |
| C1-H12 | 1.089 |
| C1-H13 | 1.086 |
| C5-H14 | 1.087 |
| C5-H15 | 1.089 |
| C6-H16 | 1.085 |
| C7-H17 | 1.087 |
| C8-H18 | 1.093 |
| C8-H19 | 1.090 |
| C9-H20 | 1.095 |
| C9-H21 | 1.088 |
| O10-H22 | 0.964 |

| angle | value (degrees) |
| --- | --- |
| C1-C2-O3 | 125.0 |
| C1-C2-O4 | 111.2 |
| O3-C2-O4 | 123.8 |
| C2-O4-C5 | 115.9 |
| O4-C5-C6 | 110.5 |
| C5-C6-C7 | 122.7 |
| C6-C7-C8 | 124.7 |
| C7-C8-C9 | 108.9 |
| C8-C9-O10 | 112.4 |

CC(=O)OC/C=C\CF:

| bond | length (Å) |
| --- | --- |
| C1-C2 | 1.499 |
| C2=O3 | 1.205 |
| C2-O4 | 1.345 |
| O4-C5 | 1.445 |
| C5-C6 | 1.495 |
| C6=C7 | 1.334 |
| C7-C8 | 1.491 |
| C8-F9 | 1.394 |
| C1-H10 | 1.089 |
| C1-H11 | 1.085 |
| C1-H12 | 1.085 |
| C5-H13 | 1.086 |
| C5-H14 | 1.086 |
| C6-H15 | 1.083 |
| C7-H16 | 1.084 |
| C8-H17 | 1.085 |
| C8-H18 | 1.089 |

| angle | value (degrees) |
| --- | --- |
| C1-C2-O3 | 125.0 |
| C1-C2-O4 | 111.4 |
| O3-C2-O4 | 123.6 |
| C2-O4-C5 | 115.0 |
| O4-C5-C6 | 110.5 |
| C5-C6-C7 | 126.0 |
| C6-C7-C8 | 127.0 |
| C7-C8-F9 | 108.6 |